## Bond strengths of C=Cc1ccc2nc(C(=O)O)[nH]c2c1, computed (gas phase, 298.15 K, ±0.6 kcal/mol)

bond: radicals formed; bond dissociation enthalpy (kcal/mol)
- C-C: [CH]=C + O=C(O)c1nc2cc[c]cc2[nH]1; 116.5
- C-C: C=Cc1ccc2n[c][nH]c2c1 + O=[C]O; 111.5
- C-O: C=Cc1ccc2nc([C]=O)[nH]c2c1 + [OH]; 112.9
- C-H: [CH]=Cc1ccc2nc(C(=O)O)[nH]c2c1 + [H]; 110.9
- C-H: C=[C]c1ccc2nc(C(=O)O)[nH]c2c1 + [H]; 102.8
- C-H: C=Cc1[c]cc2nc(C(=O)O)[nH]c2c1 + [H]; 112.7
- C-H: C=Cc1c[c]c2nc(C(=O)O)[nH]c2c1 + [H]; 114.8
- O-H: C=Cc1ccc2nc(C([O])=O)[nH]c2c1 + [H]; 114.2
- N-H: C=Cc1ccc2c(c1)[N]C(C(=O)O)=N2 + [H]; 102.9
- C-H: C=Cc1[c]c2[nH]c(C(=O)O)nc2cc1 + [H]; 114.1